Calculated effects of one substituent (gas phase, 298.15 K, machine-learned potential, ±0.5 kcal/mol)

Bond dissociation enthalpy:

substituent	molecule	product	bond dissociation enthalpy (kcal/mol)
methoxy	COc1cccc(-c2ccccc2)c1	COc1c[c]cc(-c2ccccc2)c1 + [H]	112.5
fluoro	Fc1cccc(-c2ccccc2)c1	Fc1c[c]cc(-c2ccccc2)c1 + [H]	112.9
hydroxy	Oc1cccc(-c2ccccc2)c1	Oc1c[c]cc(-c2ccccc2)c1 + [H]	112.7
carbamoyl	NC(=O)c1cccc(-c2ccccc2)c1	NC(=O)c1c[c]cc(-c2ccccc2)c1 + [H]	112.8
phenyl	c1ccc(-c2cccc(-c3ccccc3)c2)cc1	[c]1cc(-c2ccccc2)cc(-c2ccccc2)c1 + [H]	112.6

substituent	molecule	product	bond dissociation enthalpy (kcal/mol)
formyl	Cc1cccc(NCC=O)c1	Cc1c[c]cc(NCC=O)c1 + [H]	112.3
methyl	CCNc1cccc(C)c1	CCNc1c[c]cc(C)c1 + [H]	112.2
acetyl	CC(=O)CNc1cccc(C)c1	CC(=O)CNc1c[c]cc(C)c1 + [H]	112.2
nitro	Cc1cccc(NC[N+](=O)[O-])c1	Cc1c[c]cc(NC[N+](=O)[O-])c1 + [H]	112.7
methylthio	CSCNc1cccc(C)c1	CSCNc1c[c]cc(C)c1 + [H]	112.3

Deprotonation enthalpy:

substituent	molecule	product	deprotonation enthalpy (kcal/mol)
trifluoromethyl	NC(C(=O)OCS)C(F)(F)F	[NH-]C(C(=O)OCS)C(F)(F)F	370.2
acetamido	CC(=O)NC(N)C(=O)OCS	CC(=O)NC([NH-])C(=O)OCS	371.1
ethynyl	C#CC(N)C(=O)OCS	C#CC([NH-])C(=O)OCS	377.5
hydroxy	NC(O)C(=O)OCS	[NH-]C(O)C(=O)OCS	372.2
tert-butyl	CC(C)(C)C(N)C(=O)OCS	CC(C)(C)C([NH-])C(=O)OCS	381.1